Bonds broken and formed, calculated (isolated molecules, 298.15 K, bond dissociation enthalpies in kJ/mol, ±2 kJ/mol):

CC=Cc1cccc(C(=O)O)c1 + [H][H] → O + CC=Cc1cccc(C=O)c1: ΔH 16.8 kJ/mol
  broken: O-C in CC=Cc1cccc(C(=O)O)c1 458.3, H-H in [H][H] 435.4
  formed: O-H in O 496.4, C-H in CC=Cc1cccc(C=O)c1 380.5

CC=Cc1cccc(CC)c1 + CCl → CC=Cc1cccc(C)c1 + CCCl: ΔH -8.6 kJ/mol
  broken: C-C in CC=Cc1cccc(CC)c1 426.7, C-Cl in CCl 349.7
  formed: C-C in CC=Cc1cccc(C)c1 430.8, C-Cl in CCCl 354.2

CC=Cc1cccc(OC(C)=O)c1 + Br → CC(=O)Oc1cccc(C=CCBr)c1 + [H][H]: ΔH 58.3 kJ/mol
  broken: C-H in CC=Cc1cccc(OC(C)=O)c1 347.3, Br-H in Br 364.7
  formed: C-Br in CC(=O)Oc1cccc(C=CCBr)c1 218.3, H-H in [H][H] 435.4